Conformers of F[C@H]1CCCC[C@@H]1c1ccccc1, calculated (isolated molecules, atoms numbered as in the SMILES, hydrogens last, from a machine-learned potential, ±0.1 kcal/mol)

conformer	shape	ΔE (kcal/mol)
1	C6-C7-C8-C9 -60°; F1 on C2 equatorial; C8 on C7 equatorial	0.00
2	C6-C7-C8-C9 175°; F1 on C2 axial; C8 on C7 axial	2.06
3	C6-C7-C8-C9 -60°; F1 on C2 axial; C8 on C7 axial	3.17
4	C6-C7-C8-C9 -28°	5.47
5	C6-C7-C8-C9 -62°	5.83